One bond to hydrogen stretched or pressed, calculated positions (Å) and forces (kcal/mol/Å, ±0.2). Atoms in the order of the SMILES, hydrogens last

| molecule | bond | relaxed length (Å) | length (Å) | force on H, away from its neighbour (kcal/mol/Å) | energy above the relaxed shape (kcal/mol) |
| --- | --- | --- | --- | --- | --- |
| Fc1ccc(CSCS)cc1 | C8–H16 | 1.089 | 0.959 | 146.7 | 8.4 |
| C=CC/C=C\C=N\c1ccc(F)cc1 | C6–H22 | 1.093 | 1.422 | -98.7 | 22.3 |
| C/C(=C\c1cccs1)P(C)C | C6–H17 | 1.078 | 1.186 | -65.2 | 3.9 |
| CC(=O)ONC(=S)NC(C)C | C11–H22 | 1.091 | 1.419 | -101.6 | 22.6 |
| CC(=O)/C=C(/O)OC(C)=O | C1–H11 | 1.084 | 0.998 | 87.9 | 3.5 |
| C#CC1C=CC=CC=C1 | C6–H14 | 1.083 | 0.997 | 88.1 | 3.5 |
| O=C1N[C@H]([C@H]2CO2)[C@@H]1C1CC1 | C8–H17 | 1.091 | 1.200 | -60.4 | 3.7 |

Fc1ccc(CSCS)cc1:

20
positions, forces
F 3.982 0.937 0.018 0.1 0.0 0.0
C 2.675 0.734 0.250 0.0 -0.4 0.6
C 2.306 -0.187 1.217 -0.2 0.3 -0.6
C 0.954 -0.395 1.450 0.2 -0.4 0.4
C -0.016 0.312 0.735 0.1 -0.1 0.0
C -1.475 0.070 0.982 -0.1 0.7 -0.2
S -2.043 -1.550 0.395 -1.3 -0.8 1.4
C -1.621 -1.412 -1.346 -138.4 -26.5 13.2
S -2.462 -0.094 -2.265 -2.1 -0.2 0.1
C 0.395 1.227 -0.230 -0.6 -0.2 -0.1
C 1.747 1.447 -0.482 0.3 0.4 -0.5
H 3.067 -0.722 1.765 0.1 -0.1 0.2
H 0.645 -1.120 2.191 0.1 0.2 -0.2
H -1.702 0.063 2.047 -0.1 -0.1 -0.1
H -2.080 0.842 0.507 0.3 -0.4 0.2
H -0.684 -1.235 -1.446 143.4 27.3 -14.2
H -1.840 -2.380 -1.787 -2.2 -0.3 0.4
H -3.705 -0.490 -1.967 0.4 0.3 -0.5
H -0.349 1.774 -0.794 0.0 0.1 0.1
H 2.079 2.154 -1.227 -0.1 -0.1 0.1

C=CC/C=C\C=N\c1ccc(F)cc1:

26
positions, forces
C 2.912 -2.366 -1.269 0.1 0.9 0.4
C 3.221 -1.128 -1.654 0.0 -0.5 0.9
C 3.146 0.100 -0.786 0.9 0.0 -0.7
C 2.959 -0.199 0.670 1.1 -0.2 -1.0
C 1.809 -0.145 1.358 1.2 1.2 -9.0
C 0.518 0.199 0.788 -12.1 18.5 -70.0
N -0.527 0.218 1.526 7.9 1.7 -19.8
C -1.766 0.496 0.912 -3.2 0.1 2.0
C -2.673 1.293 1.611 0.2 -0.2 0.3
C -3.910 1.603 1.064 0.7 -0.4 -0.1
C -4.237 1.079 -0.174 0.0 0.3 0.0
F -5.440 1.363 -0.702 -0.1 0.0 -0.1
C -3.376 0.258 -0.878 0.2 0.0 0.6
C -2.132 -0.032 -0.328 0.2 -1.0 -0.5
H 2.579 -2.578 -0.262 0.0 -0.2 -0.3
H 2.986 -3.194 -1.958 -0.1 -0.1 -0.1
H 3.548 -0.959 -2.673 0.0 0.2 -0.4
H 4.074 0.664 -0.909 0.4 -0.1 0.2
H 2.355 0.750 -1.162 0.9 -0.4 0.5
H 3.849 -0.518 1.201 -0.5 0.2 0.1
H 1.796 -0.389 2.412 -1.2 0.5 0.0
H 0.448 0.506 -0.599 4.1 -21.6 96.2
H -2.389 1.670 2.583 -0.2 0.2 -0.1
H -4.618 2.229 1.585 -0.5 0.4 0.3
H -3.684 -0.153 -1.828 0.2 0.0 0.1
H -1.459 -0.698 -0.849 -0.2 0.4 0.4

C/C(=C\c1cccs1)P(C)C:

24
positions, forces
C -1.053 -0.142 0.816 0.2 0.1 0.4
C 0.033 -0.553 -0.138 -0.1 -0.1 0.0
C 0.891 0.316 -0.710 -0.3 -0.1 0.0
C 0.960 1.758 -0.524 0.4 -0.3 -0.3
C 0.502 2.580 0.482 -1.2 0.8 1.9
C 0.821 3.946 0.274 -15.0 44.9 38.6
C 1.520 4.153 -0.882 -0.1 2.7 0.8
S 1.794 2.689 -1.717 0.0 -0.1 0.3
P 0.283 -2.307 -0.588 0.3 0.1 0.2
C -1.394 -2.768 -1.186 -0.4 0.0 -0.6
C 0.203 -3.089 1.076 0.2 -0.3 -0.5
H -1.850 -0.883 0.856 0.0 0.0 0.0
H -1.492 0.811 0.522 -0.2 0.0 -0.1
H -0.665 -0.032 1.831 0.0 0.0 -0.3
H 1.619 -0.094 -1.403 0.0 0.2 0.1
H -0.015 2.219 1.356 0.1 0.0 -0.1
H 0.525 4.816 1.024 16.3 -47.8 -41.3
H 1.885 5.084 -1.281 -0.2 -0.4 0.0
H -2.188 -2.512 -0.484 0.0 -0.1 0.1
H -1.588 -2.280 -2.139 0.1 0.1 0.2
H -1.414 -3.846 -1.350 0.1 0.0 0.1
H 1.084 -2.809 1.652 0.1 0.0 0.1
H -0.692 -2.808 1.631 -0.3 0.0 0.2
H 0.210 -4.172 0.951 0.0 0.3 0.1

CC(=O)ONC(=S)NC(C)C:

23
positions, forces
C -2.180 3.021 -1.152 -0.6 0.3 0.5
C -0.799 2.560 -1.494 -0.8 -1.6 0.4
O 0.124 3.249 -1.826 1.2 0.8 -0.4
O -0.722 1.200 -1.430 -0.1 0.3 -0.2
N 0.556 0.701 -1.840 0.1 0.0 0.3
C 1.203 -0.036 -0.845 0.4 0.0 -0.1
S 2.838 -0.253 -0.990 -0.1 -0.1 0.3
N 0.411 -0.552 0.094 1.7 0.5 -0.3
C 0.870 -1.469 1.132 -10.4 -2.1 -3.5
C 0.906 -2.896 0.610 1.1 -0.5 -0.5
C -0.037 -1.320 2.340 -73.6 -20.0 -20.3
H -2.728 3.174 -2.080 0.0 0.0 -0.1
H -2.113 3.971 -0.630 0.1 -0.2 -0.3
H -2.707 2.288 -0.550 0.3 0.1 -0.1
H 1.120 1.489 -2.149 -0.2 -0.1 0.1
H -0.572 -0.345 0.036 -1.2 -0.7 1.0
H 1.883 -1.155 1.384 0.3 0.6 2.1
H -0.099 -3.232 0.351 0.0 0.6 0.2
H 1.306 -3.565 1.371 0.0 -0.1 0.0
H 1.540 -2.957 -0.273 0.0 0.1 0.5
H -0.023 -0.299 2.719 -7.0 -0.7 -1.8
H -1.374 -1.667 2.013 95.6 25.0 23.6
H 0.292 -1.987 3.135 -6.7 -2.4 -1.3

CC(=O)/C=C(/O)OC(C)=O:

18
positions, forces
C -2.031 -1.568 -2.208 76.3 22.3 -25.2
C -1.303 -0.886 -1.074 3.2 0.4 -2.2
O -1.835 -0.723 0.008 -1.1 -0.2 0.7
C 0.068 -0.465 -1.399 -0.5 0.2 1.9
C 0.891 0.219 -0.588 0.1 -0.1 -1.3
O 2.104 0.607 -0.967 0.1 0.0 0.5
O 0.446 0.610 0.650 -0.4 0.0 0.0
C 1.284 0.938 1.659 0.3 -0.1 0.3
C 0.501 1.292 2.879 1.1 0.0 0.1
O 2.489 0.940 1.568 -0.3 0.1 0.1
H -2.945 -1.834 -1.908 -80.5 -23.4 26.5
H -2.101 -0.895 -3.063 1.3 0.1 -0.2
H -1.475 -2.448 -2.534 1.1 0.6 -0.3
H 0.469 -0.709 -2.370 0.2 -0.1 -0.6
H 2.620 0.806 -0.162 0.0 -0.1 -0.2
H 1.180 1.466 3.705 -0.2 0.0 -0.2
H -0.084 2.185 2.675 -0.3 0.4 0.0
H -0.196 0.489 3.105 -0.4 -0.5 0.1

C#CC1C=CC=CC=C1:

17
positions, forces
C 2.578 1.159 2.149 -0.9 -0.5 -0.7
C 1.711 0.671 1.470 0.4 0.4 0.3
C 0.656 0.103 0.632 0.3 0.2 0.3
C -0.653 0.835 0.777 -0.6 0.4 0.2
C -1.791 0.295 0.304 2.5 0.5 0.0
C -1.859 -0.909 -0.494 72.3 43.0 -2.9
C -0.927 -1.312 -1.396 1.5 1.6 0.6
C 0.294 -0.605 -1.712 0.5 -0.4 -0.8
C 1.012 0.116 -0.832 -0.1 0.0 -0.3
H 3.341 1.581 2.752 0.5 0.2 0.3
H 0.489 -0.940 0.924 0.0 0.0 0.2
H -0.657 1.790 1.286 0.0 -0.2 0.0
H -2.727 0.796 0.513 -0.4 0.2 0.1
H -2.716 -1.418 -0.463 -75.6 -45.1 2.6
H -1.175 -2.160 -2.022 -0.2 -0.1 -0.1
H 0.635 -0.655 -2.739 0.1 0.1 0.2
H 1.864 0.700 -1.152 -0.1 -0.1 0.0

O=C1N[C@H]([C@H]2CO2)[C@@H]1C1CC1:

22
positions, forces
O -1.377 -2.393 -0.558 -0.3 0.2 0.1
C -0.473 -1.764 -0.072 0.8 -2.0 -2.2
N -0.069 -1.565 1.218 0.6 0.6 0.1
C 1.084 -0.736 0.885 2.3 -0.7 0.2
C 1.071 0.637 1.486 0.7 -0.5 -0.4
C -0.140 1.259 1.999 -0.6 0.9 0.5
O 0.818 0.674 2.893 -0.1 0.0 -0.3
C 0.669 -0.881 -0.614 35.9 -29.4 -28.1
C 0.271 0.345 -1.382 2.0 -1.5 -1.2
C -1.092 0.957 -1.208 -1.1 -0.7 0.5
C -0.754 0.222 -2.475 0.4 0.7 -0.2
H -0.353 -1.993 2.084 -0.1 0.2 -0.3
H 2.035 -1.221 1.116 -0.7 0.4 -0.1
H 1.884 1.282 1.166 -0.2 0.0 0.0
H -1.077 0.725 1.929 0.0 -0.1 0.0
H -0.201 2.339 2.042 0.0 -0.4 0.0
H 1.458 -1.539 -1.235 -40.0 32.7 31.2
H 1.080 1.039 -1.571 -0.1 -0.1 0.0
H -1.169 2.033 -1.243 0.3 -0.1 0.1
H -1.781 0.469 -0.534 0.2 0.2 -0.2
H -0.600 0.799 -3.373 0.0 -0.1 0.1
H -1.209 -0.748 -2.610 -0.1 -0.2 0.2